## Calculated conformers (isolated molecules, atoms numbered as in the SMILES, hydrogens last, from a machine-learned potential, ±0.004 eV)

### CCc1cc(SC)[nH]n1

conformer	shape	energy above the lowest (eV)
1	C1-C2-C3-C4 -68°; C4-C5-S6-C7 -88°	0.000
2	C1-C2-C3-C4 63°; C4-C5-S6-C7 -20°	0.043
3	C1-C2-C3-C4 -88°; C4-C5-S6-C7 1°	0.047

### CCc1cc([N+](=O)[O-])[nH]n1

conformer	shape	energy above the lowest (eV)
1	C1-C2-C3-C4 -87°; C4-C5-N6-O7 180°	0.000
2	C1-C2-C3-C4 0°; C4-C5-N6-O7 -180°	0.014

### CN(C)c1cc(C(F)(F)F)n[nH]1

conformer	shape	energy above the lowest (eV)
1	C1-N2-C4-C5 155°; C5-C6-C7-F8 -76°	0.000
2	C1-N2-C4-C5 18°; C5-C6-C7-F8 -2°	0.000